**Acidities of SC1CC(Br)CO1, calculated (isolated molecules, 298.15 K, ±1.8 kJ/mol)**

ion formed: atom, deprotonation enthalpy (kJ/mol)
[S-]C1CC(Br)CO1: S, 1430